**Computed heats of reaction (gas phase, 298.15 K, from a machine-learned potential, ±0.03 eV)**

reaction,heat of reaction (eV),Gibbs energy of reaction (eV)
CC(=O)NCCCCC(C)C + chlorine (ClCl) ⇌ CC(=O)NCCC(Cl)CC(C)C + hydrogen chloride (Cl),-1.454,-1.410
CC(=O)NCCCCC(C)C + chlorine (ClCl) ⇌ CC(=O)NCCCC(Cl)C(C)C + hydrogen chloride (Cl),-1.403,-1.367
CC(=O)NCCCCC=O + methylamine (CN) ⇌ CN=CCCCCNC(C)=O + water (O),-0.281,-0.190
CC(=O)NCCCCC=O + methanol (CO) ⇌ COC(O)CCCCNC(C)=O,-0.397,0.179
CC(=O)NCCCCCc1ccccc1 + water (O) ⇌ acetic acid (CC(=O)O) + NCCCCCc1ccccc1,0.300,0.197
CC(=O)NCCCCCc1ccccc1 + chlorine (ClCl) ⇌ CC(=O)NCCCCCc1cccc(Cl)c1 + hydrogen chloride (Cl),-1.321,-1.282